Geometry, computed (gas phase, Å, at the energy minimum):

**Nc1ccc2c(c1)[C@@H](NC(=O)c1ccccc1)CC2, C16H16N2O**

35
Nc1ccc2c(c1)[C@@H](NC(=O)c1ccccc1)CC2
N 1.2632 -1.4018 -4.2160
C 0.1613 -0.8049 -3.5917
C -0.7769 -0.0927 -4.3458
C -1.8422 0.5604 -3.7338
C -1.9728 0.5128 -2.3529
C -1.0367 -0.1956 -1.6059
C 0.0253 -0.8566 -2.2019
C -1.3836 -0.1266 -0.1401
N -0.2129 -0.0296 0.7020
C -0.2494 -0.3999 2.0099
O -1.2423 -0.8885 2.5249
C 1.0130 -0.1801 2.7849
C 0.9070 -0.0840 4.1713
C 2.0395 0.1289 4.9456
C 3.2888 0.2331 4.3407
C 3.4025 0.1195 2.9597
C 2.2676 -0.0844 2.1825
C -2.3360 1.0830 -0.0754
C -3.0213 1.1154 -1.4518
H 1.6370 -2.1906 -3.7145
H 1.1073 -1.6341 -5.1830
H -0.6608 -0.0448 -5.4211
H -2.5534 1.1059 -4.3400
H 0.7463 -1.4012 -1.6034
H -1.9117 -1.0293 0.1731
H 0.5403 0.5578 0.3881
H -0.0714 -0.1804 4.6194
H 1.9500 0.2127 6.0193
H 4.1708 0.3958 4.9438
H 4.3728 0.1831 2.4880
H 2.3732 -0.1993 1.1120
H -3.0259 1.0171 0.7625
H -1.7293 1.9825 0.0478
H -3.9222 0.4967 -1.4476
H -3.3173 2.1199 -1.7510

Rotational constants (GHz): 0.749, 0.188, 0.158

**Nc1ccc2c(c1)C[C@@H](Cl)C[C@@H]2Cl, C10H11Cl2N**

24
Nc1ccc2c(c1)C[C@@H](Cl)C[C@@H]2Cl
N 0.4485 -2.1374 3.1910
C 0.0416 -1.4829 2.0305
C -1.1627 -1.8299 1.4074
C -1.5307 -1.2120 0.2283
C -0.7194 -0.2471 -0.3733
C 0.4872 0.0969 0.2387
C 0.8515 -0.5211 1.4337
C 1.4408 1.0874 -0.3870
C 0.7560 1.9584 -1.4200
Cl 1.9847 2.9099 -2.3109
C -0.0407 1.1070 -2.3857
C -1.1663 0.4080 -1.6432
Cl -2.4749 1.6221 -1.2800
H 1.1005 -1.6209 3.7568
H -0.3032 -2.5139 3.7431
H -1.8007 -2.5820 1.8524
H -2.4729 -1.4714 -0.2377
H 1.7911 -0.2524 1.9024
H 1.8996 1.7059 0.3838
H 2.2490 0.5415 -0.8812
H 0.1055 2.6897 -0.9453
H 0.6172 0.3462 -2.8142
H -0.4421 1.7088 -3.1978
H -1.6594 -0.3109 -2.2919

Rotational constants (GHz): 0.941, 0.412, 0.305

**Nc1ccc2c(c1)C[C@@H](Cl)C[C@H]2Cl, C10H11Cl2N**

24
Nc1ccc2c(c1)C[C@@H](Cl)C[C@H]2Cl
N -1.1478 -0.8881 -3.5859
C -0.5477 -0.7579 -2.3346
C 0.6504 -1.4207 -2.0494
C 1.2674 -1.2423 -0.8261
C 0.7204 -0.4105 0.1546
C -0.4697 0.2642 -0.1307
C -1.0862 0.0856 -1.3687
C -1.1241 1.1834 0.8729
C -0.1216 1.6704 1.8968
Cl -0.9593 2.6180 3.1647
C 0.5946 0.4892 2.5186
C 1.4452 -0.1906 1.4574
Cl 2.0577 -1.7432 2.1401
H -0.9303 -1.7468 -4.0629
H -2.1363 -0.7014 -3.5965
H 1.0945 -2.0710 -2.7915
H 2.1868 -1.7704 -0.6147
H -2.0049 0.6201 -1.5809
H -1.5868 2.0266 0.3615
H -1.9191 0.6507 1.4003
H 0.5907 2.3577 1.4417
H 1.2222 0.8014 3.3506
H -0.1465 -0.2151 2.8996
H 2.3504 0.3904 1.2831

Rotational constants (GHz): 0.812, 0.430, 0.289